## Acidities of CCC(N)C#N (computed, gas phase, 298.15 K, ±0.018 eV)

ion formed: atom; deprotonation enthalpy (eV)
CC[C-](N)C#N: C; 16.353
CCC([NH-])C#N: N; 16.407